Conformers (calculated, isolated molecules, atoms numbered as in the SMILES, hydrogens last, ±0.1 kcal/mol)

C=CCCN(C=O)CC#CC:

| conformer | shape | relative energy (kcal/mol) |
| --- | --- | --- |
| 1 | C1-C2-C3-C4 121°; C2-C3-C4-N5 -58°; C3-C4-N5-C6 115°; C4-N5-C6-O7 -177°; C4-N5-C8-C9 -52° | 0.00 |
| 2 | C1-C2-C3-C4 125°; C2-C3-C4-N5 -54°; C3-C4-N5-C6 110°; C4-N5-C6-O7 1°; C4-N5-C8-C9 -60° | 0.06 |
| 3 | C1-C2-C3-C4 -117°; C2-C3-C4-N5 -59°; C3-C4-N5-C6 112°; C4-N5-C6-O7 -176°; C4-N5-C8-C9 -52° | 0.28 |
| 4 | C1-C2-C3-C4 118°; C2-C3-C4-N5 60°; C3-C4-N5-C6 -114°; C4-N5-C6-O7 177°; C4-N5-C8-C9 51° | 0.29 |
| 5 | C1-C2-C3-C4 -114°; C2-C3-C4-N5 -59°; C3-C4-N5-C6 105°; C4-N5-C6-O7 -177°; C4-N5-C8-C9 83° | 0.55 |

C=CCCN(C=O)CC1CCC1:

| conformer | shape | relative energy (kcal/mol) |
| --- | --- | --- |
| 1 | C1-C2-C3-C4 116°; C2-C3-C4-N5 59°; C3-C4-N5-C6 79°; C4-N5-C6-O7 -1°; C4-N5-C8-C9 -75° | 0.00 |
| 2 | C1-C2-C3-C4 -118°; C2-C3-C4-N5 -63°; C3-C4-N5-C6 103°; C4-N5-C6-O7 -178°; C4-N5-C8-C9 -83° | 0.06 |
| 3 | C1-C2-C3-C4 -110°; C2-C3-C4-N5 67°; C3-C4-N5-C6 -102°; C4-N5-C6-O7 178°; C4-N5-C8-C9 98° | 0.11 |
| 4 | C1-C2-C3-C4 116°; C2-C3-C4-N5 62°; C3-C4-N5-C6 -105°; C4-N5-C6-O7 180°; C4-N5-C8-C9 95° | 0.20 |
| 5 | C1-C2-C3-C4 -118°; C2-C3-C4-N5 67°; C3-C4-N5-C6 71°; C4-N5-C6-O7 -5°; C4-N5-C8-C9 81° | 0.23 |

C=CCCN(C=O)CCCl:

| conformer | shape | relative energy (kcal/mol) |
| --- | --- | --- |
| 1 | C1-C2-C3-C4 114°; C2-C3-C4-N5 -64°; C3-C4-N5-C6 -90°; C4-N5-C6-O7 179°; C4-N5-C8-C9 105° | 0.00 |
| 2 | C1-C2-C3-C4 128°; C2-C3-C4-N5 -64°; C3-C4-N5-C6 111°; C4-N5-C6-O7 179°; C4-N5-C8-C9 107° | 0.34 |
| 3 | C1-C2-C3-C4 108°; C2-C3-C4-N5 -67°; C3-C4-N5-C6 100°; C4-N5-C6-O7 -179°; C4-N5-C8-C9 -101° | 0.42 |
| 4 | C1-C2-C3-C4 111°; C2-C3-C4-N5 -67°; C3-C4-N5-C6 98°; C4-N5-C6-O7 175°; C4-N5-C8-C9 119° | 0.46 |
| 5 | C1-C2-C3-C4 114°; C2-C3-C4-N5 58°; C3-C4-N5-C6 89°; C4-N5-C6-O7 -179°; C4-N5-C8-C9 -106° | 0.50 |

C=CCCN(C=O)CF:

| conformer | shape | relative energy (kcal/mol) |
| --- | --- | --- |
| 1 | C1-C2-C3-C4 117°; C2-C3-C4-N5 -60°; C3-C4-N5-C6 97°; C4-N5-C6-O7 4°; C4-N5-C8-F9 78° | 0.00 |
| 2 | C1-C2-C3-C4 -114°; C2-C3-C4-N5 -176°; C3-C4-N5-C6 82°; C4-N5-C6-O7 4°; C4-N5-C8-F9 75° | 0.02 |
| 3 | C1-C2-C3-C4 -123°; C2-C3-C4-N5 59°; C3-C4-N5-C6 -103°; C4-N5-C6-O7 2°; C4-N5-C8-F9 76° | 0.09 |
| 4 | C1-C2-C3-C4 -2°; C2-C3-C4-N5 -180°; C3-C4-N5-C6 -82°; C4-N5-C6-O7 -4°; C4-N5-C8-F9 -76° | 0.71 |
| 5 | C1-C2-C3-C4 116°; C2-C3-C4-N5 72°; C3-C4-N5-C6 77°; C4-N5-C6-O7 0°; C4-N5-C8-F9 84° | 1.07 |

C=CCCN(C=O)COC(C)=O:

| conformer | shape | relative energy (kcal/mol) |
| --- | --- | --- |
| 1 | C1-C2-C3-C4 134°; C2-C3-C4-N5 -57°; C3-C4-N5-C6 101°; C4-N5-C6-O7 0°; C4-N5-C8-O9 78° | 0.00 |
| 2 | C1-C2-C3-C4 116°; C2-C3-C4-N5 179°; C3-C4-N5-C6 -87°; C4-N5-C6-O7 1°; C4-N5-C8-O9 73° | 0.57 |
| 3 | C1-C2-C3-C4 -114°; C2-C3-C4-N5 -58°; C3-C4-N5-C6 -80°; C4-N5-C6-O7 3°; C4-N5-C8-O9 71° | 0.69 |
| 4 | C1-C2-C3-C4 115°; C2-C3-C4-N5 175°; C3-C4-N5-C6 88°; C4-N5-C6-O7 -1°; C4-N5-C8-O9 -73° | 0.77 |
| 5 | C1-C2-C3-C4 -122°; C2-C3-C4-N5 57°; C3-C4-N5-C6 -105°; C4-N5-C6-O7 1°; C4-N5-C8-O9 75° | 1.51 |

C=CCCN(C=O)CS:

| conformer | shape | relative energy (kcal/mol) |
| --- | --- | --- |
| 1 | C1-C2-C3-C4 111°; C2-C3-C4-N5 -69°; C3-C4-N5-C6 92°; C4-N5-C6-O7 -172°; C4-N5-C8-S9 95° | 0.00 |
| 2 | C1-C2-C3-C4 112°; C2-C3-C4-N5 -68°; C3-C4-N5-C6 114°; C4-N5-C6-O7 170°; C4-N5-C8-S9 -83° | 0.14 |
| 3 | C1-C2-C3-C4 115°; C2-C3-C4-N5 178°; C3-C4-N5-C6 -103°; C4-N5-C6-O7 173°; C4-N5-C8-S9 -96° | 0.66 |
| 4 | C1-C2-C3-C4 112°; C2-C3-C4-N5 57°; C3-C4-N5-C6 102°; C4-N5-C6-O7 170°; C4-N5-C8-S9 -85° | 1.07 |
| 5 | C1-C2-C3-C4 128°; C2-C3-C4-N5 -80°; C3-C4-N5-C6 -114°; C4-N5-C6-O7 178°; C4-N5-C8-S9 -103° | 1.34 |